## Conformers, calculated (isolated molecules, atoms numbered as in the SMILES, hydrogens last, from a machine-learned potential, ±0.1 kcal/mol)

### C=C[C@@H]1CCC[C@@](CO)([C@H](C)CF)[C@@H](C(F)F)O1

| conformer | shape | ΔE (kcal/mol) |
| --- | --- | --- |
| 1 | C1-C2-C3-C4 -10°; C6-C7-C8-O9 172°; C7-C8-O9-H31 -82°; C6-C7-C10-C11 59°; C7-C10-C12-F13 -73° | 0.00 |
| 2 | C1-C2-C3-C4 126°; C6-C7-C8-O9 -178°; C7-C8-O9-H31 -52°; C6-C7-C10-C11 -63°; C7-C10-C12-F13 75° | 2.13 |
| 3 | C1-C2-C3-C4 -11°; C6-C7-C8-O9 172°; C7-C8-O9-H31 -174°; C6-C7-C10-C11 -74°; C7-C10-C12-F13 -175° | 3.82 |
| 4 | C1-C2-C3-C4 120°; C6-C7-C8-O9 175°; C7-C8-O9-H31 157°; C6-C7-C10-C11 -55°; C7-C10-C12-F13 -158° | 3.85 |
| 5 | C1-C2-C3-C4 153°; C6-C7-C8-O9 -72°; C7-C8-O9-H31 -96°; C6-C7-C10-C11 52°; C7-C10-C12-F13 -77° | 4.88 |

### C=C[C@@H]1CCC[C@@](CO)([C@H](C)CF)[C@H](C(F)F)O1

| conformer | shape | ΔE (kcal/mol) |
| --- | --- | --- |
| 1 | C1-C2-C3-C4 -112°; C6-C7-C8-O9 175°; C7-C8-O9-H31 -81°; C6-C7-C10-C11 56°; C7-C10-C12-F13 -75° | 0.00 |
| 2 | C1-C2-C3-C4 126°; C6-C7-C8-O9 -54°; C7-C8-O9-H31 -50°; C6-C7-C10-C11 76°; C7-C10-C12-F13 -167°; hydrogen bond O9-H···O18 1.97 Å | 3.30 |
| 3 | C1-C2-C3-C4 -9°; C6-C7-C8-O9 -55°; C7-C8-O9-H31 -65°; C6-C7-C10-C11 -73°; C7-C10-C12-F13 66° | 4.15 |
| 4 | C1-C2-C3-C4 124°; C6-C7-C8-O9 154°; C7-C8-O9-H31 81°; C6-C7-C10-C11 61°; C7-C10-C12-F13 79° | 4.40 |
| 5 | C1-C2-C3-C4 119°; C6-C7-C8-O9 36°; C7-C8-O9-H31 -177°; C6-C7-C10-C11 57°; C7-C10-C12-F13 -175° | 4.55 |

### C=C[C@@H]1CCC[C@@](F)(/C=N\O)C1

| conformer | shape | ΔE (kcal/mol) |
| --- | --- | --- |
| 1 | C1-C2-C3-C4 -116°; C6-C7-C9-N10 64°; C9-N10-O11-H24 180°; C2 on C3 axial; F8 on C7 axial; C9 on C7 equatorial | 0.00 |
| 2 | C1-C2-C3-C4 -16°; C6-C7-C9-N10 64°; C9-N10-O11-H24 180°; C2 on C3 axial; F8 on C7 axial; C9 on C7 equatorial | 0.82 |
| 3 | C1-C2-C3-C4 133°; C6-C7-C9-N10 64°; C9-N10-O11-H24 -180°; C2 on C3 axial; F8 on C7 axial; C9 on C7 equatorial | 1.46 |
| 4 | C1-C2-C3-C4 -123°; C6-C7-C9-N10 65°; C9-N10-O11-H24 180° | 3.06 |
| 5 | C1-C2-C3-C4 -115°; C6-C7-C9-N10 63°; C9-N10-O11-H24 -180° | 3.45 |

### C=C[C@@H]1CCC[C@](F)(/C=N/O)C1

| conformer | shape | ΔE (kcal/mol) |
| --- | --- | --- |
| 1 | C1-C2-C3-C4 -120°; C6-C7-C9-N10 -16°; C9-N10-O11-H24 -179°; C2 on C3 equatorial; F8 on C7 axial; C9 on C7 equatorial | 0.00 |
| 2 | C1-C2-C3-C4 123°; C6-C7-C9-N10 -109°; C9-N10-O11-H24 179°; C2 on C3 equatorial; F8 on C7 axial; C9 on C7 equatorial | 0.27 |
| 3 | C1-C2-C3-C4 123°; C6-C7-C9-N10 -18°; C9-N10-O11-H24 -179°; C2 on C3 equatorial; F8 on C7 axial; C9 on C7 equatorial | 0.32 |
| 4 | C1-C2-C3-C4 1°; C6-C7-C9-N10 -19°; C9-N10-O11-H24 -179°; C2 on C3 equatorial; F8 on C7 axial; C9 on C7 equatorial | 0.35 |

### C=C[C@@H]1CCC[C@](F)(/C=N\O)C1

| conformer | shape | ΔE (kcal/mol) |
| --- | --- | --- |
| 1 | C1-C2-C3-C4 -120°; C6-C7-C9-N10 -64°; C9-N10-O11-H24 180°; C2 on C3 equatorial; F8 on C7 axial; C9 on C7 equatorial | 0.00 |
| 2 | C1-C2-C3-C4 119°; C6-C7-C9-N10 -65°; C9-N10-O11-H24 180°; C2 on C3 equatorial; F8 on C7 axial; C9 on C7 equatorial | 0.32 |
| 3 | C1-C2-C3-C4 4°; C6-C7-C9-N10 -65°; C9-N10-O11-H24 -180°; C2 on C3 equatorial; F8 on C7 axial; C9 on C7 equatorial | 0.38 |
| 4 | C1-C2-C3-C4 -120°; C6-C7-C9-N10 67°; C9-N10-O11-H24 179°; C2 on C3 equatorial; F8 on C7 axial; C9 on C7 equatorial | 2.94 |
| 5 | C1-C2-C3-C4 -120°; C6-C7-C9-N10 169°; C9-N10-O11-H24 -180°; C2 on C3 equatorial; F8 on C7 axial; C9 on C7 equatorial | 2.95 |

### C=C[C@@H]1CCC[C@H](OCc2nc(NO)cc3ccccc23)CO1

| conformer | shape | ΔE (kcal/mol) |
| --- | --- | --- |
| 1 | C1-C2-C3-C4 133°; C6-C7-O8-C9 70°; C7-O8-C9-C10 -88°; O8-C9-C10-N11 126°; N11-C12-N13-O14 156° | 0.00 |
| 2 | C1-C2-C3-C4 126°; C6-C7-O8-C9 168°; C7-O8-C9-C10 177°; O8-C9-C10-N11 121°; N11-C12-N13-O14 -156° | 0.58 |
| 3 | C1-C2-C3-C4 132°; C6-C7-O8-C9 153°; C7-O8-C9-C10 -179°; O8-C9-C10-N11 117°; N11-C12-N13-O14 -156° | 0.66 |
| 4 | C1-C2-C3-C4 119°; C6-C7-O8-C9 80°; C7-O8-C9-C10 65°; O8-C9-C10-N11 75°; N11-C12-N13-O14 -156° | 1.98 |
| 5 | C1-C2-C3-C4 130°; C6-C7-O8-C9 -179°; C7-O8-C9-C10 -174°; O8-C9-C10-N11 119°; N11-C12-N13-O14 -17°; hydrogen bond O14-H···N11 1.90 Å | 2.25 |